Calculated bond lengths and angles (gas phase, atoms numbered as in the SMILES, hydrogens last):

OB(O)[N@@]1C[C@H]1C1CC1

| bond | length (Å) |
| --- | --- |
| O1-B2 | 1.372 |
| B2-O3 | 1.366 |
| B2-N4 | 1.427 |
| N4-C5 | 1.445 |
| C5-C6 | 1.491 |
| C6-C7 | 1.487 |
| C7-C8 | 1.508 |
| C8-C9 | 1.504 |
| C6-N4 | 1.445 |
| C9-C7 | 1.500 |

| angle | value (degrees) |
| --- | --- |
| O1-B2-O3 | 118.7 |
| O1-B2-N4 | 122.3 |
| O3-B2-N4 | 118.9 |
| B2-N4-C5 | 128.2 |
| B2-N4-C6 | 128.6 |
| C5-N4-C6 | 62.1 |
| N4-C5-C6 | 59.0 |
| C5-C6-C7 | 120.8 |
| C5-C6-N4 | 58.9 |
| C7-C6-N4 | 119.6 |
| C6-C7-C8 | 118.7 |
| C6-C7-C9 | 119.1 |
| C8-C7-C9 | 60.0 |
| C7-C8-C9 | 59.7 |

C=C/C=C(\C(=O)CC=C)[S@@](C)=O

| bond | length (Å) |
| --- | --- |
| C1=C2 | 1.340 |
| C2-C3 | 1.451 |
| C3=C4 | 1.345 |
| C4-C5 | 1.481 |
| C5=O6 | 1.218 |
| C5-C7 | 1.520 |
| C7-C8 | 1.501 |
| C8=C9 | 1.331 |
| C4-S10 | 1.810 |
| S10-C11 | 1.798 |
| S10=O12 | 1.483 |

| angle | value (degrees) |
| --- | --- |
| C1-C2-C3 | 121.1 |
| C2-C3-C4 | 128.1 |
| C3-C4-C5 | 130.0 |
| C3-C4-S10 | 115.7 |
| C5-C4-S10 | 114.3 |
| C4-C5-O6 | 119.4 |
| C4-C5-C7 | 121.1 |
| O6-C5-C7 | 119.4 |
| C5-C7-C8 | 111.0 |
| C7-C8-C9 | 124.2 |
| C4-S10-C11 | 96.8 |
| C4-S10-O12 | 106.1 |
| C11-S10-O12 | 105.7 |

CC#C[C@@H](O)CC(=O)CCC(=O)O

| bond | length (Å) |
| --- | --- |
| C1-C2 | 1.459 |
| C2#C3 | 1.207 |
| C3-C4 | 1.472 |
| C4-O5 | 1.412 |
| C4-C6 | 1.536 |
| C6-C7 | 1.513 |
| C7=O8 | 1.216 |
| C7-C9 | 1.508 |
| C9-C10 | 1.514 |
| C10-C11 | 1.505 |
| C11=O12 | 1.204 |
| C11-O13 | 1.344 |

| angle | value (degrees) |
| --- | --- |
| C1-C2-C3 | 179.0 |
| C2-C3-C4 | 174.3 |
| C3-C4-O5 | 112.7 |
| C3-C4-C6 | 109.2 |
| O5-C4-C6 | 111.3 |
| C4-C6-C7 | 110.9 |
| C6-C7-O8 | 121.3 |
| C6-C7-C9 | 117.5 |
| O8-C7-C9 | 121.2 |
| C7-C9-C10 | 112.3 |
| C9-C10-C11 | 111.5 |
| C10-C11-O12 | 125.3 |
| C10-C11-O13 | 111.9 |
| O12-C11-O13 | 122.8 |

C[C@@H](N)C1CCC1

| bond | length (Å) |
| --- | --- |
| C1-C2 | 1.518 |
| C2-N3 | 1.464 |
| C2-C4 | 1.511 |
| C4-C5 | 1.547 |
| C5-C6 | 1.544 |
| C6-C7 | 1.544 |
| C7-C4 | 1.545 |

| angle | value (degrees) |
| --- | --- |
| C1-C2-N3 | 109.1 |
| C1-C2-C4 | 111.3 |
| N3-C2-C4 | 108.6 |
| C2-C4-C5 | 118.7 |
| C2-C4-C7 | 118.7 |
| C5-C4-C7 | 88.1 |
| C4-C5-C6 | 88.2 |
| C5-C6-C7 | 88.2 |
| C6-C7-C4 | 88.3 |

c1nc2c([nH]1)NCCC2

| bond | length (Å) |
| --- | --- |
| C1:N2 | 1.307 |
| N2:C3 | 1.383 |
| C3:C4 | 1.364 |
| C4:N5 | 1.370 |
| C4-N6 | 1.397 |
| N6-C7 | 1.471 |
| C7-C8 | 1.526 |
| C8-C9 | 1.534 |
| N5:C1 | 1.373 |
| C9-C3 | 1.490 |

| angle | value (degrees) |
| --- | --- |
| N2-C1-N5 | 112.0 |
| C1-N2-C3 | 105.4 |
| N2-C3-C4 | 110.0 |
| N2-C3-C9 | 127.6 |
| C4-C3-C9 | 122.3 |
| C3-C4-N5 | 106.3 |
| C3-C4-N6 | 127.6 |
| N5-C4-N6 | 125.9 |
| C4-N5-C1 | 106.3 |
| C4-N6-C7 | 109.8 |
| N6-C7-C8 | 110.5 |
| C7-C8-C9 | 111.9 |
| C8-C9-C3 | 107.4 |

CC(C)(C)[C@@H]1CN(C#N)CCO1

| bond | length (Å) |
| --- | --- |
| C1-C2 | 1.528 |
| C2-C3 | 1.528 |
| C2-C4 | 1.529 |
| C2-C5 | 1.533 |
| C5-C6 | 1.520 |
| C6-N7 | 1.470 |
| N7-C8 | 1.340 |
| C8#N9 | 1.162 |
| N7-C10 | 1.466 |
| C10-C11 | 1.512 |
| C11-O12 | 1.414 |
| O12-C5 | 1.422 |

| angle | value (degrees) |
| --- | --- |
| C1-C2-C3 | 109.9 |
| C1-C2-C4 | 109.2 |
| C1-C2-C5 | 111.5 |
| C3-C2-C4 | 108.9 |
| C3-C2-C5 | 109.3 |
| C4-C2-C5 | 108.0 |
| C2-C5-C6 | 114.8 |
| C2-C5-O12 | 108.2 |
| C6-C5-O12 | 109.4 |
| C5-C6-N7 | 108.4 |
| C6-N7-C8 | 115.2 |
| C6-N7-C10 | 113.2 |
| C8-N7-C10 | 115.4 |
| N7-C8-N9 | 178.0 |